Enthalpies of homolysis, calculated (gas phase, 298.15 K, ±1.9 kJ/mol)

CN1CCCCC1

{"bond": "C-H", "radicals_formed": "CN1C[CH]CCC1 + hydrogen atom, [H]", "enthalpy_of_homolysis_kj_per_mol": 420}
{"bond": "C-H", "radicals_formed": "CN1CC[CH]CC1 + hydrogen atom, [H]", "enthalpy_of_homolysis_kj_per_mol": 415}
{"bond": "C-H", "radicals_formed": "[CH2]N1CCCCC1 + hydrogen atom, [H]", "enthalpy_of_homolysis_kj_per_mol": 387}
{"bond": "C-H", "radicals_formed": "CN1[CH]CCCC1 + hydrogen atom, [H]", "enthalpy_of_homolysis_kj_per_mol": 385}
{"bond": "C-N", "radicals_formed": "methyl radical, [CH3] + C1CC[N]CC1", "enthalpy_of_homolysis_kj_per_mol": 337}

ON1CCC(Cl)CC1

{"bond": "C-H", "radicals_formed": "ON1C[CH]C(Cl)CC1 + hydrogen atom, [H]", "enthalpy_of_homolysis_kj_per_mol": 416}
{"bond": "C-H", "radicals_formed": "ON1CC[C](Cl)CC1 + hydrogen atom, [H]", "enthalpy_of_homolysis_kj_per_mol": 405}
{"bond": "C-H", "radicals_formed": "ON1[CH]CC(Cl)CC1 + hydrogen atom, [H]", "enthalpy_of_homolysis_kj_per_mol": 398}
{"bond": "C-Cl", "radicals_formed": "ON1CC[CH]CC1 + chlorine atom, [Cl]", "enthalpy_of_homolysis_kj_per_mol": 359}
{"bond": "O-H", "radicals_formed": "[O]N1CCC(Cl)CC1 + hydrogen atom, [H]", "enthalpy_of_homolysis_kj_per_mol": 313}
{"bond": "N-O", "radicals_formed": "hydroxyl radical, [OH] + ClC1CC[N]CC1", "enthalpy_of_homolysis_kj_per_mol": 265}

C#CC(=S)CCN

{"bond": "C-H", "radicals_formed": "[C]#CC(=S)CCN + hydrogen atom, [H]", "enthalpy_of_homolysis_kj_per_mol": 529}
{"bond": "C-C", "radicals_formed": "[C]#C + NCC[C]=S", "enthalpy_of_homolysis_kj_per_mol": 497}
{"bond": "N-H", "radicals_formed": "C#CC(=S)CC[NH] + hydrogen atom, [H]", "enthalpy_of_homolysis_kj_per_mol": 422}
{"bond": "C-N", "radicals_formed": "C#CC(=S)C[CH2] + amino radical, [NH2]", "enthalpy_of_homolysis_kj_per_mol": 363}
{"bond": "C-H", "radicals_formed": "C#CC(=S)C[CH]N + hydrogen atom, [H]", "enthalpy_of_homolysis_kj_per_mol": 362}
{"bond": "C-H", "radicals_formed": "C#CC(=S)[CH]CN + hydrogen atom, [H]", "enthalpy_of_homolysis_kj_per_mol": 340}
{"bond": "C-C", "radicals_formed": "C#C[C]=S + [CH2]CN", "enthalpy_of_homolysis_kj_per_mol": 330}
{"bond": "C-C", "radicals_formed": "C#CC([CH2])=S + [CH2]N", "enthalpy_of_homolysis_kj_per_mol": 274}

CS(=O)(=O)C=NN

{"bond": "C-H", "radicals_formed": "CS(=O)(=O)[C]=NN + hydrogen atom, [H]", "enthalpy_of_homolysis_kj_per_mol": 436}
{"bond": "C-H", "radicals_formed": "[CH2]S(=O)(=O)C=NN + hydrogen atom, [H]", "enthalpy_of_homolysis_kj_per_mol": 436}
{"bond": "N-H", "radicals_formed": "CS(=O)(=O)C=N[NH] + hydrogen atom, [H]", "enthalpy_of_homolysis_kj_per_mol": 391}
{"bond": "C-S", "radicals_formed": "C[S](=O)=O + [CH]=NN", "enthalpy_of_homolysis_kj_per_mol": 300}
{"bond": "C-S", "radicals_formed": "methyl radical, [CH3] + NN=C[S](=O)=O", "enthalpy_of_homolysis_kj_per_mol": 296}
{"bond": "N-N", "radicals_formed": "CS(=O)(=O)C=[N] + amino radical, [NH2]", "enthalpy_of_homolysis_kj_per_mol": 273}

Fc1ccncc1S

{"bond": "C-F", "radicals_formed": "fluorine atom, [F] + Sc1[c]ccnc1", "enthalpy_of_homolysis_kj_per_mol": 528}
{"bond": "C-H", "radicals_formed": "Fc1[c]cncc1S + hydrogen atom, [H]", "enthalpy_of_homolysis_kj_per_mol": 483}
{"bond": "C-H", "radicals_formed": "Fc1c[c]ncc1S + hydrogen atom, [H]", "enthalpy_of_homolysis_kj_per_mol": 454}
{"bond": "C-H", "radicals_formed": "Fc1ccn[c]c1S + hydrogen atom, [H]", "enthalpy_of_homolysis_kj_per_mol": 451}
{"bond": "C-S", "radicals_formed": "Fc1[c]cncc1 + sulfanyl radical, [SH]", "enthalpy_of_homolysis_kj_per_mol": 376}
{"bond": "S-H", "radicals_formed": "Fc1ccncc1[S] + hydrogen atom, [H]", "enthalpy_of_homolysis_kj_per_mol": 342}

CCC=CCOC(C)=O

{"bond": "C-H", "radicals_formed": "CCC=[C]COC(C)=O + hydrogen atom, [H]", "enthalpy_of_homolysis_kj_per_mol": 459}
{"bond": "C-H", "radicals_formed": "CC[C]=CCOC(C)=O + hydrogen atom, [H]", "enthalpy_of_homolysis_kj_per_mol": 452}
{"bond": "C-H", "radicals_formed": "[CH2]CC=CCOC(C)=O + hydrogen atom, [H]", "enthalpy_of_homolysis_kj_per_mol": 426}
{"bond": "C-C", "radicals_formed": "ethyl radical, [CH2]C + [CH]=CCOC(C)=O", "enthalpy_of_homolysis_kj_per_mol": 422}
{"bond": "C-C", "radicals_formed": "[CH]=CCC + [CH2]OC(C)=O", "enthalpy_of_homolysis_kj_per_mol": 421}
{"bond": "C-O", "radicals_formed": "CCC=CC[O] + acetyl radical, C[C]=O", "enthalpy_of_homolysis_kj_per_mol": 419}
{"bond": "C-H", "radicals_formed": "[CH2]C(=O)OCC=CCC + hydrogen atom, [H]", "enthalpy_of_homolysis_kj_per_mol": 412}
{"bond": "C-C", "radicals_formed": "CCC=CCO[C]=O + methyl radical, [CH3]", "enthalpy_of_homolysis_kj_per_mol": 393}
{"bond": "C-H", "radicals_formed": "C[CH]C=CCOC(C)=O + hydrogen atom, [H]", "enthalpy_of_homolysis_kj_per_mol": 355}
{"bond": "C-H", "radicals_formed": "CCC=C[CH]OC(C)=O + hydrogen atom, [H]", "enthalpy_of_homolysis_kj_per_mol": 350}
{"bond": "C-C", "radicals_formed": "methyl radical, [CH3] + [CH2]C=CCOC(C)=O", "enthalpy_of_homolysis_kj_per_mol": 314}
{"bond": "C-O", "radicals_formed": "[CH2]C=CCC + CC([O])=O", "enthalpy_of_homolysis_kj_per_mol": 309}

O=[N+]([O-])C1CNCS1

{"bond": "N-H", "radicals_formed": "O=[N+]([O-])C1C[N]CS1 + hydrogen atom, [H]", "enthalpy_of_homolysis_kj_per_mol": 403}
{"bond": "C-H", "radicals_formed": "O=[N+]([O-])C1[CH]NCS1 + hydrogen atom, [H]", "enthalpy_of_homolysis_kj_per_mol": 393}
{"bond": "C-H", "radicals_formed": "O=[N+]([O-])C1CN[CH]S1 + hydrogen atom, [H]", "enthalpy_of_homolysis_kj_per_mol": 388}
{"bond": "C-H", "radicals_formed": "O=[N+]([O-])[C]1CNCS1 + hydrogen atom, [H]", "enthalpy_of_homolysis_kj_per_mol": 372}
{"bond": "C-N", "radicals_formed": "O=[N+][O-] + [CH]1CNCS1", "enthalpy_of_homolysis_kj_per_mol": 226}

O=C(O)c1ccns1

{"bond": "C-H", "radicals_formed": "O=C(O)c1[c]cns1 + hydrogen atom, [H]", "enthalpy_of_homolysis_kj_per_mol": 493}
{"bond": "C-H", "radicals_formed": "O=C(O)c1c[c]ns1 + hydrogen atom, [H]", "enthalpy_of_homolysis_kj_per_mol": 468}
{"bond": "O-H", "radicals_formed": "[O]C(=O)c1ccns1 + hydrogen atom, [H]", "enthalpy_of_homolysis_kj_per_mol": 465}
{"bond": "C-O", "radicals_formed": "O=[C]c1ccns1 + hydroxyl radical, [OH]", "enthalpy_of_homolysis_kj_per_mol": 457}
{"bond": "C-C", "radicals_formed": "O=[C]O + [c]1ccns1", "enthalpy_of_homolysis_kj_per_mol": 455}